# Calculated acidities (isolated molecules, 298.15 K, from a machine-learned potential, ±0.5 kcal/mol)

## O=CCOCC(=O)O

ion formed: atom; deprotonation enthalpy (kcal/mol)
O=CCOCC(=O)[O-]: O; 332.0
O=CCO[CH-]C(=O)O: C; 359.0

## CS(=O)(=O)CC#CCO

CS(=O)(=O)[CH-]C#CCO: C; 345.1
CS(=O)(=O)CC#CC[O-]: O; 357.1
[CH2-]S(=O)(=O)CC#CCO: C; 359.2

## OCCC#CCF

[O-]CCC#CCF: O; 369.7